**Deprotonation enthalpies, computed (isolated molecules, 298.15 K, from a machine-learned potential, ±0.02 eV)**

CC(=O)Oc1cocc1CO:

ion formed	atom	deprotonation enthalpy (eV)
[CH2-]C(=O)Oc1cocc1CO	C	15.337
CC(=O)Oc1cocc1C[O-]	O	15.770

CN(c1nccnn1)c1cnoc1CN:

ion formed	atom	deprotonation enthalpy (eV)
CN(c1nccnn1)c1cnoc1C[NH-]	N	16.363

FC(F)C1(C(F)(F)F)CCNCC1:

ion formed	atom	deprotonation enthalpy (eV)
FC(F)C1(C(F)(F)F)CC[N-]CC1	N	16.398

O=C(C=CCCl)CCc1ccccc1:

ion formed	atom	deprotonation enthalpy (eV)
O=C(C=CCCl)[CH-]Cc1ccccc1	C	15.170